Conformers, calculated (isolated molecules, atoms numbered as in the SMILES, hydrogens last, ±0.1 kcal/mol)

C=C[C@@H](N/C=C/[C@@H]1CO1)[C@@H]1CO1

conformer: shape, energy above the lowest (kcal/mol)
1: C1-C2-C3-N4 -7°; C2-C3-N4-C5 -81°; C3-N4-C5-C6 18°; C5-C6-C7-C8 73°; C2-C3-C10-C11 -85°; hydrogen bond N4-H···O12 2.16 Å, 0.00
2: C1-C2-C3-N4 126°; C2-C3-N4-C5 -64°; C3-N4-C5-C6 -144°; C5-C6-C7-C8 69°; C2-C3-C10-C11 -86°, 0.32
3: C1-C2-C3-N4 -13°; C2-C3-N4-C5 -72°; C3-N4-C5-C6 -145°; C5-C6-C7-C8 69°; C2-C3-C10-C11 -89°; hydrogen bond N4-H···O12 2.22 Å, 1.30
4: C1-C2-C3-N4 -126°; C2-C3-N4-C5 -142°; C3-N4-C5-C6 -8°; C5-C6-C7-C8 -158°; C2-C3-C10-C11 142°, 1.34
5: C1-C2-C3-N4 9°; C2-C3-N4-C5 -169°; C3-N4-C5-C6 -146°; C5-C6-C7-C8 67°; C2-C3-C10-C11 141°, 1.49

C=C[C@@H](N/C=C/[C@@H]1CO1)[C@H]1CO1

1: C1-C2-C3-N4 127°; C2-C3-N4-C5 -67°; C3-N4-C5-C6 -14°; C5-C6-C7-C8 69°; C2-C3-C10-C11 -156°, 0.00
2: C1-C2-C3-N4 141°; C2-C3-N4-C5 -76°; C3-N4-C5-C6 15°; C5-C6-C7-C8 75°; C2-C3-C10-C11 104°, 0.68
3: C1-C2-C3-N4 116°; C2-C3-N4-C5 -64°; C3-N4-C5-C6 149°; C5-C6-C7-C8 72°; C2-C3-C10-C11 -153°, 0.77
4: C1-C2-C3-N4 1°; C2-C3-N4-C5 -76°; C3-N4-C5-C6 -8°; C5-C6-C7-C8 67°; C2-C3-C10-C11 -33°, 1.06
5: C1-C2-C3-N4 119°; C2-C3-N4-C5 -162°; C3-N4-C5-C6 -15°; C5-C6-C7-C8 68°; C2-C3-C10-C11 72°, 1.26

C=C[C@@H](N/C=C/[C@H]1CO1)[C@H]1CO1

1: C1-C2-C3-N4 116°; C2-C3-N4-C5 -66°; C3-N4-C5-C6 150°; C5-C6-C7-C8 160°; C2-C3-C10-C11 -153°, 0.00
2: C1-C2-C3-N4 -11°; C2-C3-N4-C5 -80°; C3-N4-C5-C6 17°; C5-C6-C7-C8 -70°; C2-C3-C10-C11 96°, 0.15
3: C1-C2-C3-N4 -4°; C2-C3-N4-C5 -73°; C3-N4-C5-C6 -9°; C5-C6-C7-C8 -73°; C2-C3-C10-C11 -160°, 0.29
4: C1-C2-C3-N4 142°; C2-C3-N4-C5 -75°; C3-N4-C5-C6 14°; C5-C6-C7-C8 -69°; C2-C3-C10-C11 103°, 0.45
5: C1-C2-C3-N4 114°; C2-C3-N4-C5 -68°; C3-N4-C5-C6 147°; C5-C6-C7-C8 -69°; C2-C3-C10-C11 -152°, 0.67

COCC(C)(C)c1nccnc1[Si](C)(C)C

1: C1-O2-C3-C4 178°; O2-C3-C4-C5 59°; C3-C4-C7-N8 7°; N11-C12-Si13-C14 36°, 0.00
2: C1-O2-C3-C4 177°; O2-C3-C4-C5 48°; C3-C4-C7-N8 112°; N11-C12-Si13-C14 -35°, 0.02
3: C1-O2-C3-C4 176°; O2-C3-C4-C5 -70°; C3-C4-C7-N8 121°; N11-C12-Si13-C14 165°, 0.17
4: C1-O2-C3-C4 168°; O2-C3-C4-C5 -64°; C3-C4-C7-N8 -130°; N11-C12-Si13-C14 -149°, 0.50
5: C1-O2-C3-C4 171°; O2-C3-C4-C5 178°; C3-C4-C7-N8 -28°; N11-C12-Si13-C14 98°, 0.55

Clc1nc(/C=N\c2cccc3cncnc23)n[nH]1

1: N3-C4-C5-N6 11°; C5-N6-C7-C8 -122°, 0.00
2: N3-C4-C5-N6 -7°; C5-N6-C7-C8 121°, 0.01
3: N3-C4-C5-N6 -171°; C5-N6-C7-C8 -119°, 0.79

OCC/N=C/C=C/c1cccs1

1: H13-O1-C2-C3 46°; O1-C2-C3-N4 -58°; C2-C3-N4-C5 -133°; N4-C5-C6-C7 179°; C6-C7-C8-C9 178°; hydrogen bond O1-H···N4 2.29 Å, 0.00
2: H13-O1-C2-C3 46°; O1-C2-C3-N4 -58°; C2-C3-N4-C5 -132°; N4-C5-C6-C7 -180°; C6-C7-C8-C9 0°, 0.97
3: H13-O1-C2-C3 163°; O1-C2-C3-N4 -71°; C2-C3-N4-C5 107°; N4-C5-C6-C7 179°; C6-C7-C8-C9 180°, 1.94
4: H13-O1-C2-C3 -46°; O1-C2-C3-N4 57°; C2-C3-N4-C5 129°; N4-C5-C6-C7 -8°; C6-C7-C8-C9 179°; hydrogen bond O1-H···N4 2.29 Å, 2.40